**Effects of one substituent, computed (isolated molecules, 298.15 K, ±2 kJ/mol)**

**Bond dissociation enthalpy**

substituent: molecule | product | bond dissociation enthalpy (kJ/mol)
- aminomethyl: NCc1cccc(CCC2CC2)c1 | NCc1cc[c]c(CCC2CC2)c1 + [H] | 471
- ethyl: CCc1cccc(CCC2CC2)c1 | CCc1cc[c]c(CCC2CC2)c1 + [H] | 471
- isopropyl: CC(C)c1cccc(CCC2CC2)c1 | CC(C)c1cc[c]c(CCC2CC2)c1 + [H] | 471
- tert-butyl: CC(C)(C)c1cccc(CCC2CC2)c1 | CC(C)(C)c1cc[c]c(CCC2CC2)c1 + [H] | 472
- cyano: N#Cc1cccc(CCC2CC2)c1 | N#Cc1cc[c]c(CCC2CC2)c1 + [H] | 472
- bromo: Brc1cccc(CCC2CC2)c1 | Brc1cc[c]c(CCC2CC2)c1 + [H] | 473
- methoxy: COc1cccc(CCC2CC2)c1 | COc1cc[c]c(CCC2CC2)c1 + [H] | 475
- dimethylamino: CN(C)c1cccc(CCC2CC2)c1 | CN(C)c1cc[c]c(CCC2CC2)c1 + [H] | 475

- bromo: O=C(CBr)OCc1ccccc1 | O=[C]CBr + [O]Cc1ccccc1 | 409
- H: CC(=O)OCc1ccccc1 | C[C]=O + [O]Cc1ccccc1 | 418
- trifluoromethyl: O=C(CC(F)(F)F)OCc1ccccc1 | O=[C]CC(F)(F)F + [O]Cc1ccccc1 | 420
- isopropyl: CC(C)CC(=O)OCc1ccccc1 | CC(C)C[C]=O + [O]Cc1ccccc1 | 420
- formyl: O=CCC(=O)OCc1ccccc1 | O=[C]CC=O + [O]Cc1ccccc1 | 421
- 2-thienyl: O=C(Cc1cccs1)OCc1ccccc1 | O=[C]Cc1cccs1 + [O]Cc1ccccc1 | 421
- nitro: O=C(C[N+](=O)[O-])OCc1ccccc1 | O=[C]C[N+](=O)[O-] + [O]Cc1ccccc1 | 421
- cyano: N#CCC(=O)OCc1ccccc1 | N#CC[C]=O + [O]Cc1ccccc1 | 423

**Deprotonation enthalpy**

substituent: molecule | product | deprotonation enthalpy (kJ/mol)
- methylsulfonyl: C=Cc1cc(S(C)(=O)=O)n[nH]1 | C=Cc1cc(S(C)(=O)=O)n[n-]1 | 1385
- trifluoromethyl: C=Cc1cc(C(F)(F)F)n[nH]1 | C=Cc1cc(C(F)(F)F)n[n-]1 | 1405
- methylsulfinyl: C=Cc1cc(S(C)=O)n[nH]1 | C=Cc1cc(S(C)=O)n[n-]1 | 1405
- acetoxy: C=Cc1cc(OC(C)=O)n[nH]1 | C=Cc1cc(OC(C)=O)n[n-]1 | 1420
- mercapto: C=Cc1cc(S)n[nH]1 | C=Cc1cc(S)n[n-]1 | 1433
- fluoro: C=Cc1cc(F)n[nH]1 | C=Cc1cc(F)n[n-]1 | 1434
- H: C=Cc1ccn[nH]1 | C=Cc1ccn[n-]1 | 1460
- amino: C=Cc1cc(N)n[nH]1 | C=Cc1cc(N)n[n-]1 | 1465